## Torsional profiles of CC#CCN(C)C=O (computed, gas phase, the rest relaxed at each angle, atoms numbered as in the SMILES, hydrogens last, machine-learned potential, ±0.1 kcal/mol)

C3-C4-N5-C6 angle (degrees): energy (kcal/mol)
0: 3.8
30: 2.0
60: 0.0
90: 1.0
120: 2.6
150: 2.3
180: 1.9
210: 2.3
240: 2.6
270: 1.0
300: 0.0
330: 2.0